## Computed effects of one substituent (gas phase, 298.15 K, ±0.5 kcal/mol)

### Bond dissociation enthalpy

substituent: molecule, product, bond dissociation enthalpy (kcal/mol)
methylsulfonyl: CS(=O)(=O)CCCCC(F)(F)F, [CH2]CS(C)(=O)=O + [CH2]CC(F)(F)F, 89.2
formyl: O=CCCCCC(F)(F)F, [CH2]CC=O + [CH2]CC(F)(F)F, 89.9
dimethylamino: CN(C)CCCCC(F)(F)F, [CH2]CN(C)C + [CH2]CC(F)(F)F, 90.1
ethyl: CCCCCCC(F)(F)F, [CH2]CCC + [CH2]CC(F)(F)F, 90.1
hydroperoxy: OOCCCCC(F)(F)F, [CH2]COO + [CH2]CC(F)(F)F, 90.7

H: NCCO[SiH3], NCC[O] + [SiH3], 112.5
difluoromethyl: NCCO[SiH2]C(F)F, NCC[O] + FC(F)[SiH2], 116.9
amino: NCCO[SiH2]N, NCC[O] + N[SiH2], 119.0
nitro: NCCO[SiH2][N+](=O)[O-], NCC[O] + O=[N+]([O-])[SiH2], 123.7
hydroxy: NCCO[SiH2]O, NCC[O] + O[SiH2], 124.3

### Deprotonation enthalpy

substituent: molecule, product, deprotonation enthalpy (kcal/mol)
cyano: CP(C)NC(C#N)C(=O)O, CP(C)NC(C#N)C(=O)[O-], 322.5
trifluoromethyl: CP(C)NC(C(=O)O)C(F)(F)F, CP(C)NC(C(=O)[O-])C(F)(F)F, 327.7
2-thienyl: CP(C)NC(C(=O)O)c1cccs1, CP(C)NC(C(=O)[O-])c1cccs1, 329.9
phenyl: CP(C)NC(C(=O)O)c1ccccc1, CP(C)NC(C(=O)[O-])c1ccccc1, 331.8
H: CP(C)NCC(=O)O, CP(C)NCC(=O)[O-], 336.8